# Proton affinities of CCCCC(C)OC (computed, isolated molecules, 298.15 K, machine-learned potential, ±0.5 kcal/mol)

ion formed: atom | proton affinity (kcal/mol)
CCCCC(C)[OH+]C: O | 201.1